**Conformers of C#C[C@@]1(C#Cc2ccc(S(C)(=O)=O)c(Cl)c2)CCCNC1, calculated (gas phase, atoms numbered as in the SMILES, hydrogens last, from a machine-learned potential, ±0.1 kcal/mol)**

conformer	shape	ΔE (kcal/mol)
1	C8-C9-S10-C11 114°; C2 on C3 axial; C4 on C3 equatorial	0.00
2	C8-C9-S10-C11 0°; C2 on C3 axial; C4 on C3 equatorial	4.51
3	C8-C9-S10-C11 114°	6.34
4	C8-C9-S10-C11 113°	6.38
5	C8-C9-S10-C11 113°	6.46